Enthalpies of isomers of C14H13FO, computed (gas phase, 298.15 K, machine-learned potential, ±0.3 kcal/mol)

isomer	ΔH relative to the lowest isomer listed (kcal/mol)
C=C/C=C(/C(=O)C(=C)C)c1ccc(F)cc1	0.1
C=C/C=C(\C(=O)C(=C)C)c1ccc(F)cc1	0.0